Calculated tautomeric equilibria (gas phase, 298.15 K, from a machine-learned potential, ±0.4 kcal/mol)

{"tautomer_a": "C#CCC(O)N=O", "tautomer_b": "C#CCC(=O)NO", "delta_h_a_to_b_kcal_per_mol": -25.6, "delta_g_a_to_b_kcal_per_mol": -25.5, "b_at_equilibrium": ">99"}
{"tautomer_a": "C#CCC(O)=NO", "tautomer_b": "C#CCC(=O)NO", "delta_h_a_to_b_kcal_per_mol": -3.7, "delta_g_a_to_b_kcal_per_mol": -3.7, "b_at_equilibrium": ">99"}
{"tautomer_a": "C#CC=C(O)NO", "tautomer_b": "C#CCC(=O)NO", "delta_h_a_to_b_kcal_per_mol": -15.6, "delta_g_a_to_b_kcal_per_mol": -15.9, "b_at_equilibrium": ">99"}
{"tautomer_a": "CC=CC(=O)C=CC", "tautomer_b": "C=CC=C(O)CC=C", "delta_h_a_to_b_kcal_per_mol": 13.0, "delta_g_a_to_b_kcal_per_mol": 13.4, "b_at_equilibrium": "<1"}
{"tautomer_a": "C=CC=C(O)C=CC", "tautomer_b": "C=CC=C(O)CC=C", "delta_h_a_to_b_kcal_per_mol": 5.2, "delta_g_a_to_b_kcal_per_mol": 5.4, "b_at_equilibrium": "<1"}
{"tautomer_a": "C=CCC(=O)CC=C", "tautomer_b": "C=CC=C(O)CC=C", "delta_h_a_to_b_kcal_per_mol": 4.5, "delta_g_a_to_b_kcal_per_mol": 4.9, "b_at_equilibrium": "<1"}
{"tautomer_a": "C=CCC(=O)C=CC", "tautomer_b": "C=CC=C(O)CC=C", "delta_h_a_to_b_kcal_per_mol": 8.9, "delta_g_a_to_b_kcal_per_mol": 9.6, "b_at_equilibrium": "<1"}
{"tautomer_a": "C=CC1C=C(O)N(S)C1", "tautomer_b": "C=CC1CC(=O)N(S)C1", "delta_h_a_to_b_kcal_per_mol": -22.5, "delta_g_a_to_b_kcal_per_mol": -23.0, "b_at_equilibrium": ">99"}